Computed electron affinities of radicals (gas phase, 298.15 K, ±0.02 eV):

radical,anion,electron affinity (eV)
[NH]C(=O)COC(=S)CC(N)=O,[NH-]C(=O)COC(=S)CC(N)=O,3.905
NC(=O)[CH]OC(=S)CC(N)=O,NC(=O)[CH-]OC(=S)CC(N)=O,2.450
NC(=O)[CH]C(=S)OCC(N)=O,NC(=O)[CH-]C(=S)OCC(N)=O,3.219
[NH]C(=O)CC(=S)OCC(N)=O,[NH-]C(=O)CC(=S)OCC(N)=O,3.857
[NH]C(=O)c1ccc2cc(-c3ccccc3)oc2c1,[NH-]C(=O)c1ccc2cc(-c3ccccc3)oc2c1,3.114
O=C[CH]C=C=Cc1ccncc1,O=C[CH-]C=C=Cc1ccncc1,2.331
CCN1CCC([NH])CC1=O,CCN1CCC([NH-])CC1=O,1.281
CCN1CCC(N)[CH]C1=O,CCN1CCC(N)[CH-]C1=O,1.575
O=S(=O)([N]c1ccc[nH]1)C1CCCCN1,O=S(=O)([N-]c1ccc[nH]1)C1CCCCN1,2.569
O=S(=O)(NC1=CC=C[N]1)C1CCCCN1,O=S(=O)(Nc1ccc[n-]1)C1CCCCN1,2.306
O=S(=O)(Nc1ccc[nH]1)[C]1CCCCN1,O=S(=O)(Nc1ccc[nH]1)[C-]1CCCCN1,1.624